Calculated positions (Å), relaxed molecules. Atoms in no particular order

27
C9H17N
C -1.694 0.950 -0.949
H 0.579 -1.181 -1.429
H -2.425 1.745 -0.937
C -1.298 -2.310 1.026
C 1.589 2.041 -0.741
H 0.599 0.230 -2.499
H -0.685 -2.580 2.941
H -0.876 -0.987 2.504
C -1.634 0.002 0.218
H 2.631 1.879 -1.019
H 1.084 2.529 -1.574
H 1.570 2.720 0.113
H -1.524 0.506 -1.920
H -0.575 1.849 0.691
C 0.912 0.712 -0.400
C -1.494 -1.460 0.011
C -0.527 1.022 -0.011
N -1.195 -1.933 2.364
H 1.529 0.721 1.679
H 2.102 -0.381 -1.817
H -1.275 -3.377 0.853
C 1.044 -0.213 -1.608
H 1.174 -0.891 1.034
C 1.615 0.079 0.800
H -1.619 -1.869 -0.981
H 2.677 -0.068 0.593
H -2.283 0.259 1.050

Bonds of each atom but hydrogen, with their lengths:
C1: H3 1.080, C9 1.505, H13 1.081, C17 1.499
C4: C16 1.338, N18 1.394, H21 1.081
C5: H10 1.091, H11 1.090, H12 1.091, C15 1.530
C9: C1 1.505, C16 1.483, C17 1.523, H27 1.086
C15: C5 1.530, C17 1.523, C22 1.527, C24 1.528
C16: C4 1.338, C9 1.483, H25 1.080
C17: C1 1.499, C9 1.523, H14 1.086, C15 1.523
N18: C4 1.394, H7 1.006, H8 1.008
C22: H2 1.089, H6 1.090, C15 1.527, H20 1.091
C24: C15 1.528, H19 1.092, H23 1.091, H26 1.092

Double bond: C4=C16

SMILES: CC(C)(C)[C@H]1C[C@H]1/C=C\N

Atoms in the order of the SMILES: C5, C15, C22, C24, C17, C1, C9, C16, C4, N18

---

34
C14H19P
C -2.243 0.341 -1.252
C 2.447 -0.674 0.700
C 1.448 2.457 -1.212
H 4.719 2.330 -2.073
P -2.750 -1.132 -0.280
C 2.529 0.552 -0.180
H 1.930 -2.313 -0.679
H 0.095 -0.519 2.141
H 0.557 3.049 -1.372
H 0.455 1.045 0.062
C 1.526 -1.717 0.131
H -4.860 -1.312 0.908
C 0.260 -1.941 0.501
C 3.722 0.925 -0.791
C -1.627 -1.877 2.257
H 2.118 -0.381 1.697
H -1.750 -1.686 3.312
H -1.882 -2.878 1.936
H -1.194 0.250 -1.531
H -2.169 0.200 1.740
H -4.456 0.394 0.625
C 1.392 1.330 -0.401
C 3.784 2.054 -1.606
C -0.483 -1.212 1.546
C -4.446 -0.607 0.188
H -5.083 -0.613 -0.695
H 4.613 0.330 -0.629
H -2.835 0.388 -2.167
H -2.386 1.267 -0.693
H 2.691 3.697 -2.450
H 3.446 -1.097 0.810
H -0.296 -2.715 -0.018
C -1.916 -0.757 1.293
C 2.647 2.822 -1.818

Bonds of each atom but hydrogen, with their lengths:
C1: P5 1.836, H19 1.089, H28 1.091, H29 1.091
C2: C6 1.511, C11 1.503, H16 1.090, H31 1.090
C3: H9 1.082, C22 1.390, C34 1.392
P5: C1 1.836, C25 1.836, C33 1.819
C6: C2 1.511, C14 1.391, C22 1.395
C11: C2 1.503, H7 1.084, C13 1.338
C13: C11 1.338, C24 1.475, H32 1.085
C14: C6 1.391, C23 1.394, H27 1.084
C15: H17 1.079, H18 1.082, C24 1.502, C33 1.506
C22: C3 1.390, C6 1.395, H10 1.083
C23: H4 1.081, C14 1.394, C34 1.388
C24: H8 1.081, C13 1.475, C15 1.502, C33 1.525
C25: P5 1.836, H12 1.089, H21 1.092, H26 1.089
C33: P5 1.819, C15 1.506, H20 1.086, C24 1.525
C34: C3 1.392, C23 1.388, H30 1.080

Double bond: C11=C13
Aromatic bonds: C3:C22, C3:C34, C6:C14, C6:C22, C14:C23, C23:C34

SMILES: CP(C)[C@H]1C[C@H]1/C=C\Cc1ccccc1

Atoms in the order of the SMILES: C1, P5, C25, C33, C15, C24, C13, C11, C2, C6, C22, C3, C34, C23, C14

---

20
C6H7N3O4
C -1.181 -3.629 -0.576
N 1.638 5.253 2.169
O -1.365 0.371 -0.786
H -1.210 -1.361 0.932
C -0.235 0.548 -0.423
O 0.286 -2.126 -1.718
C -0.210 -1.553 0.542
H -0.954 -4.336 -1.366
N 1.488 3.771 0.323
H -1.064 -4.099 0.401
N 1.535 4.524 1.323
H 0.372 -2.080 1.296
H 0.112 2.355 -1.489
O 0.476 -0.340 0.292
C 0.575 1.788 -0.684
C -0.304 -2.415 -0.707
O 0.037 2.457 1.571
H 1.589 1.528 -0.982
H -2.220 -3.312 -0.665
C 0.635 2.658 0.545

Bonds of each atom but hydrogen, with their lengths:
C1: H8 1.084, H10 1.090, C16 1.503, H19 1.090
N2: N11 1.122
O3: C5 1.200
C5: O3 1.200, O14 1.344, C15 1.504
O6: C16 1.206
C7: H4 1.090, H12 1.089, O14 1.416, C16 1.520
N9: N11 1.253, C20 1.420
N11: N2 1.122, N9 1.253
O14: C5 1.344, C7 1.416
C15: C5 1.504, H13 1.088, H18 1.088, C20 1.507
C16: C1 1.503, O6 1.206, C7 1.520
O17: C20 1.204
C20: N9 1.420, C15 1.507, O17 1.204

Double bonds: N2=N11, O3=C5, O6=C16, N9=N11, O17=C20

SMILES: CC(=O)COC(=O)CC(=O)N=[N+]=[N-]

Atoms in the order of the SMILES: C1, C16, O6, C7, O14, C5, O3, C15, C20, O17, N9, N11, N2

---

18
C6H10BrCl
C 0.319 0.399 0.477
H 2.969 0.372 -0.252
H -2.227 -1.191 2.208
H -1.847 -0.632 -1.141
H 0.283 0.048 -1.665
C 2.304 0.490 -1.103
H -2.193 0.994 -0.565
H 2.749 0.042 -1.983
C -1.026 -0.190 0.795
H -0.469 -0.895 2.702
Br 1.206 -2.040 -0.725
H 1.013 0.215 1.299
C -1.253 -0.790 1.964
Cl 2.158 2.243 -1.431
C 0.942 -0.103 -0.815
C -2.091 -0.048 -0.251
H -3.051 -0.393 0.122
H 0.218 1.483 0.366

Bonds of each atom but hydrogen, with their lengths:
C1: C9 1.502, H12 1.091, C15 1.520, H18 1.094
C6: H2 1.086, H8 1.083, Cl14 1.789, C15 1.513
C9: C1 1.502, C13 1.333, C16 1.500
Br11: C15 1.957
C13: H3 1.081, C9 1.333, H10 1.082
Cl14: C6 1.789
C15: C1 1.520, H5 1.086, C6 1.513, Br11 1.957
C16: H4 1.092, H7 1.093, C9 1.500, H17 1.086

Double bond: C9=C13

SMILES: C=C(C)C[C@H](Br)CCl

Atoms in the order of the SMILES: C13, C9, C16, C1, C15, Br11, C6, Cl14

---

15
C7H5NO2
C 1.469 0.659 -2.625
C -0.334 -0.178 0.366
N -0.329 -0.490 -2.013
H 2.152 1.030 -3.367
H -2.144 -1.083 2.937
C 1.396 0.787 -1.281
O 0.458 -0.093 -3.085
C -0.357 0.084 2.531
H 2.050 1.324 -0.621
C -1.432 -0.686 2.235
H -2.112 -1.411 0.206
H 0.042 0.474 3.448
O 0.328 0.407 1.403
C 0.233 0.037 -0.948
C -1.420 -0.859 0.817

Bonds of each atom but hydrogen, with their lengths:
C1: H4 1.075, C6 1.352, O7 1.341
C2: O13 1.362, C14 1.447, C15 1.359
N3: O7 1.388, C14 1.314
C6: C1 1.352, H9 1.073, C14 1.423
O7: C1 1.341, N3 1.388
C8: C10 1.355, H12 1.073, O13 1.359
C10: H5 1.076, C8 1.355, C15 1.429
O13: C2 1.362, C8 1.359
C14: C2 1.447, N3 1.314, C6 1.423
C15: C2 1.359, C10 1.429, H11 1.076

Aromatic bonds: C1:C6, C1:O7, C2:O13, C2:C15, N3:O7, N3:C14, C6:C14, C8:C10, C8:O13, C10:C15

SMILES: c1coc(-c2ccon2)c1

Atoms in the order of the SMILES: C10, C8, O13, C2, C14, C6, C1, O7, N3, C15

---

25
C11H12ClN
H 0.859 2.912 1.974
C -1.837 -1.012 -2.242
C -1.316 -0.709 -0.979
C -0.967 -1.770 -0.138
N 2.996 3.156 2.049
H -1.995 1.346 -0.920
H -0.614 -1.564 0.862
C 1.772 2.378 2.248
H -2.133 -0.207 -2.901
H -0.833 -3.905 0.103
H 1.700 2.155 3.314
C -1.593 -3.355 -1.822
H -0.328 2.306 0.401
C -1.970 -2.325 -2.673
Cl -1.764 -4.998 -2.343
H -2.364 -2.552 -3.652
H 3.070 3.443 1.082
C -1.202 0.696 -0.569
H 2.779 0.522 1.700
C 0.994 0.594 0.616
C 1.879 1.090 1.497
C -0.222 1.254 0.168
H 2.973 3.998 2.608
C -1.099 -3.090 -0.553
H 1.216 -0.366 0.167

Bonds of each atom but hydrogen, with their lengths:
C2: C3 1.399, H9 1.082, C14 1.388
C3: C2 1.399, C4 1.398, C18 1.468
C4: C3 1.398, H7 1.080, C24 1.390
N5: C8 1.464, H17 1.011, H23 1.011
C8: H1 1.093, N5 1.464, H11 1.091, C21 1.495
C12: C14 1.388, Cl15 1.732, C24 1.387
C14: C2 1.388, C12 1.388, H16 1.079
Cl15: C12 1.732
C18: C3 1.468, H6 1.084, C22 1.347
C20: C21 1.344, C22 1.454, H25 1.083
C21: C8 1.495, H19 1.083, C20 1.344
C22: H13 1.083, C18 1.347, C20 1.454
C24: C4 1.390, H10 1.079, C12 1.387

Double bonds: C18=C22, C20=C21
Aromatic bonds: C2:C3, C2:C14, C3:C4, C4:C24, C12:C14, C12:C24

SMILES: NC/C=C\C=C/c1ccc(Cl)cc1

Atoms in the order of the SMILES: N5, C8, C21, C20, C22, C18, C3, C2, C14, C12, Cl15, C24, C4

---

24
C10H8BrF5
H -1.775 -1.732 3.697
F 0.944 3.165 -3.451
H 2.812 1.079 -1.461
C -1.211 -2.317 2.975
Br -1.266 0.970 2.787
C -0.565 1.066 -1.770
H -1.941 0.440 -0.258
F 2.388 1.604 -3.782
C -0.900 0.564 -0.523
F -1.852 -3.499 2.789
F 0.004 -2.600 3.522
H -1.995 -1.476 1.192
C -0.240 -0.342 1.738
C 1.118 1.836 -3.441
H 0.666 -0.489 2.319
C 0.774 1.248 -2.104
C 1.431 0.433 0.055
H -0.461 -2.332 1.006
C 0.098 0.241 0.399
H -1.338 1.314 -2.483
C -1.018 -1.642 1.642
F 0.345 1.339 -4.414
H 2.209 0.188 0.766
C 1.774 0.936 -1.197

Bonds of each atom but hydrogen, with their lengths:
F2: C14 1.340
C4: H1 1.087, F10 1.357, F11 1.362, C21 1.507
Br5: C13 1.968
C6: C9 1.385, C16 1.392, H20 1.080
F8: C14 1.335
C9: C6 1.385, H7 1.081, C19 1.397
F10: C4 1.357
F11: C4 1.362
C13: Br5 1.968, H15 1.086, C19 1.499, C21 1.518
C14: F2 1.340, F8 1.335, C16 1.501, F22 1.338
C16: C6 1.392, C14 1.501, C24 1.386
C17: C19 1.390, H23 1.082, C24 1.392
C19: C9 1.397, C13 1.499, C17 1.390
C21: C4 1.507, H12 1.088, C13 1.518, H18 1.091
F22: C14 1.338
C24: H3 1.081, C16 1.386, C17 1.392

Aromatic bonds: C6:C9, C6:C16, C9:C19, C16:C24, C17:C19, C17:C24

SMILES: FC(F)C[C@H](Br)c1ccc(C(F)(F)F)cc1

Atoms in the order of the SMILES: F11, C4, F10, C21, C13, Br5, C19, C17, C24, C16, C14, F2, F8, F22, C6, C9

---

9
C2H4ClNO
H -0.447 1.853 -1.235
C 0.324 0.571 0.124
O 1.102 1.333 0.663
N -0.485 0.911 -0.898
H 1.252 -1.295 0.517
H 0.008 -0.831 1.685
H -1.118 0.247 -1.302
C 0.265 -0.859 0.632
Cl -0.901 -1.930 -0.186

Bonds of each atom but hydrogen, with their lengths:
C2: O3 1.215, N4 1.347, C8 1.519
O3: C2 1.215
N4: H1 1.001, C2 1.347, H7 1.002
C8: C2 1.519, H5 1.085, H6 1.084, Cl9 1.782
Cl9: C8 1.782

Double bond: C2=O3

SMILES: NC(=O)CCl

Atoms in the order of the SMILES: N4, C2, O3, C8, Cl9